# Conformers, computed (gas phase, atoms numbered as in the SMILES, hydrogens last, machine-learned potential, ±0.1 kcal/mol)

## Br[C@H]1CCCCCO1

conformer: shape | relative energy (kcal/mol)
- 1: differs in other angles | 0.00
- 2: differs in other angles | 2.93
- 3: differs in other angles | 4.00
- 4: differs in other angles | 6.58
- 5: differs in other angles | 7.44

## Br[C@H]1CCCCc2ccccc21

- 1: differs in other angles | 0.00
- 2: differs in other angles | 2.19
- 3: differs in other angles | 2.82
- 4: differs in other angles | 2.85
- 5: differs in other angles | 3.65

## Br[C@H]1CCCN1

- 1: differs in other angles | 0.00
- 2: differs in other angles | 5.67

## Br[C@H]1CCc2cn(/C=C/CCC[C@H]3CCCCN3)nc2C1

- 1: C6-N7-C8-C9 -179°; C8-C9-C10-C11 121°; C9-C10-C11-C12 -63°; C10-C11-C12-C13 179°; C11-C12-C13-C14 173°; C12 on C13 equatorial | 0.00
- 2: C6-N7-C8-C9 4°; C8-C9-C10-C11 -123°; C9-C10-C11-C12 66°; C10-C11-C12-C13 -80°; C11-C12-C13-C14 177°; C12 on C13 equatorial | 0.77
- 3: C6-N7-C8-C9 -178°; C8-C9-C10-C11 120°; C9-C10-C11-C12 175°; C10-C11-C12-C13 60°; C11-C12-C13-C14 57°; C12 on C13 equatorial | 0.83
- 4: C6-N7-C8-C9 -6°; C8-C9-C10-C11 -120°; C9-C10-C11-C12 64°; C10-C11-C12-C13 173°; C11-C12-C13-C14 62°; C12 on C13 equatorial | 1.03
- 5: C6-N7-C8-C9 180°; C8-C9-C10-C11 0°; C9-C10-C11-C12 -179°; C10-C11-C12-C13 -179°; C11-C12-C13-C14 -63°; C12 on C13 equatorial | 1.74

## Br[C@H]1CCc2cn(/C=C/CCC[C@@H]3CCCCN3)nc2C1

- 1: C6-N7-C8-C9 -180°; C8-C9-C10-C11 116°; C9-C10-C11-C12 174°; C10-C11-C12-C13 172°; C11-C12-C13-C14 180°; C12 on C13 equatorial | 0.00
- 2: C6-N7-C8-C9 178°; C8-C9-C10-C11 13°; C9-C10-C11-C12 68°; C10-C11-C12-C13 55°; C11-C12-C13-C14 178°; C12 on C13 equatorial | 1.38
- 3: C6-N7-C8-C9 -179°; C8-C9-C10-C11 -16°; C9-C10-C11-C12 -65°; C10-C11-C12-C13 -56°; C11-C12-C13-C14 -60°; C12 on C13 equatorial | 1.75
- 4: C6-N7-C8-C9 4°; C8-C9-C10-C11 -118°; C9-C10-C11-C12 179°; C10-C11-C12-C13 58°; C11-C12-C13-C14 175°; C12 on C13 axial | 2.73
- 5: C6-N7-C8-C9 -178°; C8-C9-C10-C11 18°; C9-C10-C11-C12 63°; C10-C11-C12-C13 53°; C11-C12-C13-C14 177°; C12 on C13 axial | 3.56

## Br[C@H]1CCc2cn(/C=C\CCC[C@H]3CCCCN3)nc2C1

- 1: C6-N7-C8-C9 35°; C8-C9-C10-C11 130°; C9-C10-C11-C12 -63°; C10-C11-C12-C13 -62°; C11-C12-C13-C14 -48°; C12 on C13 equatorial | 0.00
- 2: C6-N7-C8-C9 -172°; C8-C9-C10-C11 -86°; C9-C10-C11-C12 -180°; C10-C11-C12-C13 -174°; C11-C12-C13-C14 176°; C12 on C13 equatorial | 1.20
- 3: C6-N7-C8-C9 -172°; C8-C9-C10-C11 -85°; C9-C10-C11-C12 178°; C10-C11-C12-C13 175°; C11-C12-C13-C14 65°; C12 on C13 equatorial | 1.43
- 4: C6-N7-C8-C9 -164°; C8-C9-C10-C11 -91°; C9-C10-C11-C12 -59°; C10-C11-C12-C13 -171°; C11-C12-C13-C14 -57°; C12 on C13 equatorial | 2.77
- 5: C6-N7-C8-C9 179°; C8-C9-C10-C11 -80°; C9-C10-C11-C12 -58°; C10-C11-C12-C13 -179°; C11-C12-C13-C14 -178°; C12 on C13 axial | 4.80